# Bond dissociation enthalpies, calculated (isolated molecules, 298.15 K, some bonds left out, machine-learned potential, ±0.5 kcal/mol)

## CN(C)C1CN(S)CCO1

bond: radicals formed, bond dissociation enthalpy (kcal/mol)
C-N: [CH3] (methyl radical) + C[N]C1CN(S)CCO1, 79.7
C-N: C[N]C + SN1C[CH]OCC1, 81.6
N-S: CN(C)C1C[N]CCO1 + [SH] (sulfanyl radical), 62.3
C-H: [CH2]N(C)C1CN(S)CCO1 + [H] (hydrogen atom), 93.9
C-H: CN(C)[C]1CN(S)CCO1 + [H] (hydrogen atom), 94.0
C-H: CN(C)C1[CH]N(S)CCO1 + [H] (hydrogen atom), 93.5
S-H: CN(C)C1CN([S])CCO1 + [H] (hydrogen atom), 70.7
C-H: CN(C)C1CN(S)[CH]CO1 + [H] (hydrogen atom), 94.8
C-H: CN(C)C1CN(S)C[CH]O1 + [H] (hydrogen atom), 96.8

## CN(C)C1CN([N+](=O)[O-])CCO1

C-N: [CH3] (methyl radical) + C[N]C1CN([N+](=O)[O-])CCO1, 80.1
C-N: C[N]C + O=[N+]([O-])N1C[CH]OCC1, 81.7
C-H: [CH2]N(C)C1CN([N+](=O)[O-])CCO1 + [H] (hydrogen atom), 94.3
C-H: CN(C)[C]1CN([N+](=O)[O-])CCO1 + [H] (hydrogen atom), 93.7
C-H: CN(C)C1[CH]N([N+](=O)[O-])CCO1 + [H] (hydrogen atom), 93.0
C-H: CN(C)C1CN([N+](=O)[O-])[CH]CO1 + [H] (hydrogen atom), 96.2
C-H: CN(C)C1CN([N+](=O)[O-])C[CH]O1 + [H] (hydrogen atom), 97.1
N-N: CN(C)C1C[N]CCO1 + O=[N+][O-], 47.3

## CN(C)C1CNCCO1

C-N: [CH3] (methyl radical) + C[N]C1CNCCO1, 79.3
C-N: C[N]C + [CH]1CNCCO1, 81.7
C-H: [CH2]N(C)C1CNCCO1 + [H] (hydrogen atom), 93.8
C-H: CN(C)[C]1CNCCO1 + [H] (hydrogen atom), 93.6
C-H: CN(C)C1[CH]NCCO1 + [H] (hydrogen atom), 91.6
N-H: CN(C)C1C[N]CCO1 + [H] (hydrogen atom), 94.5
C-H: CN(C)C1CN[CH]CO1 + [H] (hydrogen atom), 92.9
C-H: CN(C)C1CNC[CH]O1 + [H] (hydrogen atom), 96.5

## CN(C)N1CCOC(Br)C1

C-N: [CH3] (methyl radical) + C[N]N1CCOC(Br)C1, 64.4
N-N: C[N]C + BrC1C[N]CCO1, 58.3
C-Br: CN(C)N1C[CH]OCC1 + [Br] (bromine atom), 70.8
C-H: [CH2]N(C)N1CCOC(Br)C1 + [H] (hydrogen atom), 92.8
C-H: CN(C)N1[CH]COC(Br)C1 + [H] (hydrogen atom), 93.0
C-H: CN(C)N1C[CH]OC(Br)C1 + [H] (hydrogen atom), 100.2
C-H: CN(C)N1CCO[C](Br)C1 + [H] (hydrogen atom), 98.1

## CN(C)N1CCOC(C(=O)O)C1

C-N: [CH3] (methyl radical) + C[N]N1CCOC(C(=O)O)C1, 64.9
N-N: C[N]C + O=C(O)C1C[N]CCO1, 58.9
C-C: CN(C)N1C[CH]OCC1 + O=[C]O, 89.8
C-O: CN(C)N1CCOC([C]=O)C1 + [OH] (hydroxyl radical), 109.7
C-H: [CH2]N(C)N1CCOC(C(=O)O)C1 + [H] (hydrogen atom), 93.2
C-H: CN(C)N1[CH]COC(C(=O)O)C1 + [H] (hydrogen atom), 93.2
C-H: CN(C)N1C[CH]OC(C(=O)O)C1 + [H] (hydrogen atom), 98.6
O-H: CN(C)N1CCOC(C([O])=O)C1 + [H] (hydrogen atom), 111.0
C-H: CN(C)N1[CH]C(C(=O)O)OCC1 + [H] (hydrogen atom), 93.2

## CN(C)N1CCOC(C(F)(F)F)C1

C-N: [CH3] (methyl radical) + C[N]N1CCOC(C(F)(F)F)C1, 65.0
N-N: C[N]C + FC(F)(F)C1C[N]CCO1, 58.3
C-C: CN(C)N1C[CH]OCC1 + F[C](F)F, 96.6
C-F: CN(C)N1CCOC([C](F)F)C1 + [F] (fluorine atom), 127.4
C-H: [CH2]N(C)N1CCOC(C(F)(F)F)C1 + [H] (hydrogen atom), 93.1
C-H: CN(C)N1[CH]COC(C(F)(F)F)C1 + [H] (hydrogen atom), 93.6
C-H: CN(C)N1C[CH]OC(C(F)(F)F)C1 + [H] (hydrogen atom), 98.1
C-H: CN(C)N1CCO[C](C(F)(F)F)C1 + [H] (hydrogen atom), 96.8
C-H: CN(C)N1[CH]C(C(F)(F)F)OCC1 + [H] (hydrogen atom), 93.3

## CN(C)N1CCOC(CO)C1

C-N: [CH3] (methyl radical) + C[N]N1CCOC(CO)C1, 64.4
N-N: C[N]C + OCC1C[N]CCO1, 57.4
C-C: CN(C)N1C[CH]OCC1 + [CH2]O, 87.6
C-O: [CH2]C1CN(N(C)C)CCO1 + [OH] (hydroxyl radical), 96.1
C-H: [CH2]N(C)N1CCOC(CO)C1 + [H] (hydrogen atom), 92.8
C-H: CN(C)N1[CH]COC(CO)C1 + [H] (hydrogen atom), 93.2
C-H: CN(C)N1C[CH]OC(CO)C1 + [H] (hydrogen atom), 101.3
C-H: CN(C)N1CCO[C](CO)C1 + [H] (hydrogen atom), 97.9
C-H: CN(C)N1CCOC([CH]O)C1 + [H] (hydrogen atom), 95.5
O-H: CN(C)N1CCOC(C[O])C1 + [H] (hydrogen atom), 106.6
C-H: CN(C)N1[CH]C(CO)OCC1 + [H] (hydrogen atom), 92.8

## CN(C)N1CCOC(Cc2ccccc2)C1

C-N: [CH3] (methyl radical) + C[N]N1CCOC(Cc2ccccc2)C1, 63.8
N-N: C[N]C + c1ccc(CC2C[N]CCO2)cc1, 57.5
C-C: CN(C)N1C[CH]OCC1 + [CH2]c1ccccc1 (benzyl radical), 77.8
C-C: [CH2]C1CN(N(C)C)CCO1 + [c]1ccccc1 (phenyl radical), 104.1
C-H: [CH2]N(C)N1CCOC(Cc2ccccc2)C1 + [H] (hydrogen atom), 92.7
C-H: CN(C)N1[CH]COC(Cc2ccccc2)C1 + [H] (hydrogen atom), 92.9
C-H: CN(C)N1CCO[C](Cc2ccccc2)C1 + [H] (hydrogen atom), 96.2
C-H: CN(C)N1CCOC([CH]c2ccccc2)C1 + [H] (hydrogen atom), 89.4
C-H: CN(C)N1CCOC(Cc2[c]cccc2)C1 + [H] (hydrogen atom), 112.5
C-H: CN(C)N1CCOC(Cc2c[c]ccc2)C1 + [H] (hydrogen atom), 112.4
C-H: CN(C)N1CCOC(Cc2cc[c]cc2)C1 + [H] (hydrogen atom), 112.8
C-H: CN(C)N1[CH]C(Cc2ccccc2)OCC1 + [H] (hydrogen atom), 93.1